Calculated conformers (isolated molecules, atoms numbered as in the SMILES, hydrogens last, from a machine-learned potential, ±0.004 eV)

COC(=O)c1c(SC)ccc2nsnc12

conformer: shape, relative energy (eV)
1: C1-O2-C3-O4 0°; O2-C3-C5-C6 -107°; C5-C6-S7-C8 -86°, 0.000
2: C1-O2-C3-O4 2°; O2-C3-C5-C6 80°; C5-C6-S7-C8 -97°, 0.037
3: C1-O2-C3-O4 -178°; O2-C3-C5-C6 -100°; C5-C6-S7-C8 -83°, 0.226
4: C1-O2-C3-O4 -175°; O2-C3-C5-C6 -106°; C5-C6-S7-C8 158°, 0.268

COC(=O)c1c([N+](=O)[O-])ccc2c(N)cncc12

1: C1-O2-C3-O4 -7°; O2-C3-C5-C6 -72°; C5-C6-N7-O8 -19°; C12-C13-N14-H24 -42°, 0.000
2: C1-O2-C3-O4 -7°; O2-C3-C5-C6 -74°; C5-C6-N7-O8 -18°; C12-C13-N14-H24 170°, 0.002

COC(=O)c1c[nH]c(C[C@H]2C[C@H]2[N+](=O)[O-])n1

1: C1-O2-C3-O4 0°; O2-C3-C5-C6 -179°; N7-C8-C9-C10 95°; C8-C9-C10-C11 -142°; C11-C12-N13-O14 23°, 0.000
2: C1-O2-C3-O4 0°; O2-C3-C5-C6 2°; N7-C8-C9-C10 95°; C8-C9-C10-C11 -142°; C11-C12-N13-O14 22°, 0.020
3: C1-O2-C3-O4 0°; O2-C3-C5-C6 -180°; N7-C8-C9-C10 67°; C8-C9-C10-C11 -160°; C11-C12-N13-O14 -2°; hydrogen bond N7-H···O15 2.12 Å, 0.022

COC(=O)c1c[nH]c(C[C@H]2C[C@@H]2[N+](=O)[O-])n1

1: C1-O2-C3-O4 0°; O2-C3-C5-C6 -179°; N7-C8-C9-C10 105°; C8-C9-C10-C11 -24°; C11-C12-N13-O14 148°, 0.000
2: C1-O2-C3-O4 0°; O2-C3-C5-C6 180°; N7-C8-C9-C10 33°; C8-C9-C10-C11 -150°; C11-C12-N13-O14 -176°; hydrogen bond N7-H···O14 2.26 Å, 0.002
3: C1-O2-C3-O4 0°; O2-C3-C5-C6 0°; N7-C8-C9-C10 34°; C8-C9-C10-C11 -150°; C11-C12-N13-O14 -177°; hydrogen bond N7-H···O14 2.29 Å, 0.025
4: C1-O2-C3-O4 0°; O2-C3-C5-C6 2°; N7-C8-C9-C10 114°; C8-C9-C10-C11 -24°; C11-C12-N13-O14 148°, 0.037

COC(=O)c1c[nH]c(F)c1

1: C1-O2-C3-O4 0°; O2-C3-C5-C6 180°, 0.000
2: C1-O2-C3-O4 1°; O2-C3-C5-C6 0°, 0.002

COC(=O)c1c[nH]c([N+](=O)[O-])c1/N=N/c1cccc(N)c1

1: C1-O2-C3-O4 4°; O2-C3-C5-C6 -156°; N7-C8-N9-O10 4°; C8-C12-N13-N14 -133°; N13-N14-C15-C16 179°, 0.000
2: C1-O2-C3-O4 3°; O2-C3-C5-C6 -155°; N7-C8-N9-O10 4°; C8-C12-N13-N14 -135°; N13-N14-C15-C16 -6°, 0.028
3: C1-O2-C3-O4 0°; O2-C3-C5-C6 174°; N7-C8-N9-O10 -8°; C8-C12-N13-N14 -62°; N13-N14-C15-C16 -177°, 0.034
4: C1-O2-C3-O4 0°; O2-C3-C5-C6 -1°; N7-C8-N9-O10 -179°; C8-C12-N13-N14 90°; N13-N14-C15-C16 174°, 0.059
5: C1-O2-C3-O4 0°; O2-C3-C5-C6 -3°; N7-C8-N9-O10 -6°; C8-C12-N13-N14 -68°; N13-N14-C15-C16 8°, 0.062